Enthalpies of isomers, computed (isolated molecules, 298.15 K)

C16H28BrNO3S (±0.3 kcal/mol)

{"isomer": "CC(=O)[C@]1(Br)COCC[C@@H](SC[C@H]2CCCC[C@H](NO)C2)C1", "relative_enthalpy_kcal_per_mol": 2.9}
{"isomer": "CC(=O)[C@]1(Br)COCC[C@H](SC[C@H]2CCCC[C@@H](NO)C2)C1", "relative_enthalpy_kcal_per_mol": 1.6}
{"isomer": "CC(=O)[C@]1(Br)COCC[C@H](SC[C@@H]2CCCC[C@H](NO)C2)C1", "relative_enthalpy_kcal_per_mol": 1.7}
{"isomer": "CC(=O)[C@]1(Br)COCC[C@H](SC[C@H]2CCCC[C@H](NO)C2)C1", "relative_enthalpy_kcal_per_mol": 0.0}

C10H10O (±0.2 kcal/mol)

{"isomer": "Cc1ccc(/C=C/C=O)cc1", "relative_enthalpy_kcal_per_mol": 0.0}
{"isomer": "Cc1ccc(/C=C\\C=O)cc1", "relative_enthalpy_kcal_per_mol": 4.0}

C6H11ClN5OPS (±0.2 kcal/mol)

{"isomer": "CO/N=C(/S)n1nnc(Cl)c1[P@](C)CN", "relative_enthalpy_kcal_per_mol": 4.5}
{"isomer": "CO/N=C(\\S)n1nnc(Cl)c1[P@](C)CN", "relative_enthalpy_kcal_per_mol": 0.0}

C11H14N2O2 (±0.2 kcal/mol)

{"isomer": "O[C@H]1CCN(/C=N/c2ccccc2)CO1", "relative_enthalpy_kcal_per_mol": 0.0}
{"isomer": "O[C@H]1CCN(/C=N\\c2ccccc2)CO1", "relative_enthalpy_kcal_per_mol": 5.7}

C16H17NO4 (±0.9 kcal/mol)

{"isomer": "CNc1cc(CCO)ccc1Oc1ccc(C(=O)O)cc1", "relative_enthalpy_kcal_per_mol": 7.9}
{"isomer": "COC(=O)[C@H]1CC[C@@H](C(=O)Nc2cc3ccccc3o2)C1", "relative_enthalpy_kcal_per_mol": 0.0}
{"isomer": "COC(=O)c1ccc([C@H](C)c2cccn2C(=O)OC)cc1", "relative_enthalpy_kcal_per_mol": 2.9}

C14H21N5O4Si (±0.3 kcal/mol)

{"isomer": "C[Si](C)(C)c1nc2c([nH]1)C[C@H]([N+](=O)[O-])[C@H](COc1cnon1)CC2", "relative_enthalpy_kcal_per_mol": 0.0}
{"isomer": "C[Si](C)(C)c1nc2c([nH]1)C[C@H]([N+](=O)[O-])[C@@H](COc1cnon1)CC2", "relative_enthalpy_kcal_per_mol": 0.1}

C14H20S (±0.2 kcal/mol)

{"isomer": "CC(C)(C)[C@H]1C=CCC[C@H]1c1cccs1", "relative_enthalpy_kcal_per_mol": 0.8}
{"isomer": "CC(C)(C)[C@H]1C=CCC[C@@H]1c1cccs1", "relative_enthalpy_kcal_per_mol": 0.0}

C17H20N2O3 (±0.3 kcal/mol)

{"isomer": "O=C(O[C@H]1[C@@H](C#CN2CCCC2)NC[C@H]1O)c1ccccc1", "relative_enthalpy_kcal_per_mol": 2.8}
{"isomer": "O=C(O[C@H]1[C@H](O)CN[C@H]1C#CN1CCCC1)c1ccccc1", "relative_enthalpy_kcal_per_mol": 0.0}
{"isomer": "O=C(O[C@H]1[C@@H](O)CN[C@@H]1C#CN1CCCC1)c1ccccc1", "relative_enthalpy_kcal_per_mol": 3.2}
{"isomer": "O=C(O[C@@H]1[C@@H](C#CN2CCCC2)NC[C@H]1O)c1ccccc1", "relative_enthalpy_kcal_per_mol": 1.1}